# Deprotonation enthalpies, calculated (gas phase, 298.15 K, ±2 kJ/mol)

## CC(=O)Nc1cc(C(N)=O)on1

ion formed: atom | deprotonation enthalpy (kJ/mol)
- CC(=O)[N-]c1cc(C(N)=O)on1: N | 1420.5
- CC(=O)Nc1cc(C([NH-])=O)on1: N | 1453.2
- [CH2-]C(=O)Nc1cc(C(N)=O)on1: C | 1503.3

## CN(C)COC(=O)NCC(C)(C)C

- CN(C)COC(=O)[N-]CC(C)(C)C: N | 1492.9

## COC(O)(Cc1ccc(F)cc1)C1CO1

- COC([O-])(Cc1ccc(F)cc1)C1CO1: O | 1477.4

## CN(C)C1CCN(N)C(=O)C1

- CN(C)C1[CH-]C(=O)N(N)CC1: C | 1538.6
- CN(C)C1CCN([NH-])C(=O)C1: N | 1571.5

## COC(=O)CC(=O)c1cccc(C(C)(C)C)c1

- COC(=O)[CH-]C(=O)c1cccc(C(C)(C)C)c1: C | 1435.7

## C=CCC(N)CC#N

- C=CCC(N)[CH-]C#N: C | 1545.9
- C=CCC([NH-])CC#N: N | 1586.0

## CC(=O)C1CC([N+](=O)[O-])C(=O)O1

- CC(=O)C1C[C-]([N+](=O)[O-])C(=O)O1: C | 1368.1
- [CH2-]C(=O)C1CC([N+](=O)[O-])C(=O)O1: C | 1430.8
- CC(=O)[C-]1CC([N+](=O)[O-])C(=O)O1: C | 1448.8

## COC(=O)C(F)COC(C)=O

- COC(=O)[C-](F)COC(C)=O: C | 1505.9
- [CH2-]C(=O)OCC(F)C(=O)OC: C | 1523.0

## CC(C)(C)CNC(=O)C[N+](=O)[O-]

- CC(C)(C)CNC(=O)[CH-][N+](=O)[O-]: C | 1386.1
- CC(C)(C)C[N-]C(=O)C[N+](=O)[O-]: N | 1443.4

## CCc1cccc(C(=O)CS)c1

- CCc1cccc(C(=O)C[S-])c1: S | 1428.1
- CCc1cccc(C(=O)[CH-]S)c1: C | 1462.0

## COC(=O)c1cc2cccc(Br)c2[nH]1

- COC(=O)c1cc2cccc(Br)c2[n-]1: N | 1423.3